# Calculated vibrations (isolated molecules, harmonic)

## COc1cc2ccc(N)c(C(F)F)c2c(OC(F)(F)F)c1F, C13H9F6NO2

Vibrational wavenumbers, cm⁻¹: 33, 36, 58, 65, 80, 87, 118, 146, 165, 191, 202, 214, 238, 260, 265, 282, 335, 344, 362, 381, 391, 409, 418, 450, 463, 478, 486, 524, 548, 565, 593, 616, 629, 655, 667, 671, 699, 745, 761, 802, 817, 827, 856, 865, 895, 972, 979, 1027, 1051, 1069, 1116, 1137, 1180, 1184, 1194, 1221, 1225, 1235, 1242, 1255, 1301, 1303, 1318, 1368, 1395, 1400, 1410, 1450, 1478, 1502, 1506, 1516, 1540, 1562, 1626, 1661, 1681, 1687, 3025, 3095, 3168, 3174, 3192, 3212, 3234, 3600, 3711
Zero-point energy: 5.759 eV
Entropy at 298.15 K (vibrations below 60 cm^-1 counted as 60): 592.0 J/(mol K)
Rotational constants (GHz): 0.370, 0.255, 0.167

## COc1cc2ccc3nncnc3c2cc1CO, C13H11N3O2

Vibrational wavenumbers, cm⁻¹: 54, 66, 99, 115, 153, 166, 184, 208, 244, 262, 286, 323, 366, 390, 412, 430, 447, 456, 520, 544, 569, 573, 594, 609, 670, 716, 740, 755, 803, 812, 828, 856, 872, 917, 939, 967, 990, 991, 1012, 1060, 1069, 1083, 1129, 1135, 1183, 1187, 1204, 1216, 1225, 1241, 1284, 1292, 1319, 1344, 1376, 1403, 1424, 1439, 1468, 1477, 1497, 1504, 1507, 1511, 1519, 1539, 1559, 1613, 1655, 1672, 3022, 3032, 3105, 3117, 3165, 3182, 3198, 3206, 3211, 3213, 3825
Zero-point energy: 6.097 eV
Entropy at 298.15 K (vibrations below 60 cm^-1 counted as 60): 496.3 J/(mol K)
Rotational constants (GHz): 0.951, 0.256, 0.205